## Reaction enthalpies from bond strengths (calculated, gas phase, 298.15 K, bond dissociation enthalpies in kcal/mol, machine-learned potential, ±0.5 kcal/mol)

OCC1CCCC(O)O1 + methane (C) -> CCC1CCCC(O)O1 + water (O); broken C-O in OCC1CCCC(O)O1 96.5, C-H in methane (C) 104.7; formed C-C in CCC1CCCC(O)O1 90.8, O-H in water (O) 118.6; ΔH 201.2 - 209.4 = -8.2 kcal/mol